A distorted molecule, calculated positions (Å) and forces (eV/Å, ±0.009). Atoms in the order of the SMILES, hydrogens last

**C/C=N\C(=O)Cc1ccc([N+](=O)[O-])cc1**

Energy above the relaxed shape: 1.686 eV

atom x y z Fx Fy Fz
C1 1.906 -1.432 0.698 -3.371 -0.402 0.999
C2 2.765 -0.394 0.136 1.140 -3.883 -2.535
N3 2.797 0.814 0.282 -0.791 4.854 2.571
C4 1.923 1.409 1.291 -1.346 -0.061 -0.510
O5 2.000 1.312 2.504 0.446 0.096 -1.824
C6 0.705 2.229 0.597 0.540 -1.959 2.250
C7 -0.300 1.291 0.006 -1.942 -1.494 4.898
C8 -1.259 0.660 0.959 1.521 1.159 -1.472
C9 -2.136 -0.311 0.533 1.403 0.792 -1.914
C10 -2.075 -0.673 -0.795 0.824 -0.638 -2.621
N11 -3.067 -1.756 -1.294 -0.304 0.164 1.278
O12 -2.963 -2.015 -2.494 -0.640 -0.215 1.355
O13 -3.894 -2.276 -0.449 2.409 1.485 -2.558
C14 -1.080 -0.143 -1.756 -3.615 -1.155 4.081
C15 -0.259 0.825 -1.256 -0.747 -0.695 -0.268
H16 1.199 -1.811 -0.116 1.143 0.328 0.738
H17 1.143 -1.068 1.505 1.724 -0.505 -1.184
H18 2.478 -2.278 1.069 -0.025 0.004 0.027
H19 3.445 -0.768 -0.682 -0.483 0.118 0.820
H20 1.096 2.746 -0.203 1.021 1.815 -1.324
H21 0.300 2.805 1.444 0.080 0.103 -0.743
H22 -1.283 0.935 2.002 0.231 0.311 0.017
H23 -2.837 -0.796 1.101 -1.455 -0.855 1.615
H24 -1.154 -0.402 -2.750 0.137 -0.677 -1.857
H25 0.414 1.210 -1.908 2.101 1.312 -1.837